Enthalpies of isomers, computed (gas phase, 298.15 K)

C10H14N2S (±1 kJ/mol):

isomer	enthalpy above the lowest of these (kJ/mol)
C/N=C(/Cc1ccc(N)cc1)SC	0
C/N=C(\Cc1ccc(N)cc1)SC	0

C10H17NO3 (±1 kJ/mol):

isomer	enthalpy above the lowest of these (kJ/mol)
O=C(O)[C@@H]1CCC[C@H](/C=N/O)CCC1	1
O=C(O)[C@@H]1CCC[C@@H](/C=N/O)CCC1	1
O=C(O)[C@@H]1CCC[C@@H](/C=N\O)CCC1	0
O=C(O)[C@@H]1CCC[C@H](/C=N\O)CCC1	0

C5H10NO5P (±0.9 kJ/mol):

isomer	enthalpy above the lowest of these (kJ/mol)
NC(=O)C/C=C/COP(=O)(O)O	8
NC(=O)C/C=C\COP(=O)(O)O	0

C8H9NO2S (±0.9 kJ/mol):

isomer	enthalpy above the lowest of these (kJ/mol)
O=N[C@H](Cc1cccs1)[C@@H]1CO1	3
O=N[C@H](Cc1cccs1)[C@H]1CO1	0

C11H12N2O4 (±1.1 kJ/mol):

isomer	enthalpy above the lowest of these (kJ/mol)
O=C1N[C@H](c2ccc([N+](=O)[O-])cc2)[C@@H]1CCO	1
O=C1N[C@H](c2ccc([N+](=O)[O-])cc2)[C@H]1CCO	0

C12H13Br (±2 kJ/mol):

isomer	enthalpy above the lowest of these (kJ/mol)
CC#C[C@H](Br)Cc1ccc(C)cc1	19
BrC/C=C/c1cccc(C2CC2)c1	0
Cc1ccc(/C=C(/Br)C2CC2)cc1	0

C12H18FN3O2S (±1.2 kJ/mol):

isomer	enthalpy above the lowest of these (kJ/mol)
CO[C@@]1(C[C@H](F)c2nnns2)CC[C@@H](C(C)=O)CC1	2
CO[C@@]1(C[C@H](F)c2nnns2)CC[C@H](C(C)=O)CC1	0

C8H14N2O (±0.9 kJ/mol):

isomer	enthalpy above the lowest of these (kJ/mol)
CC(=O)NC/N=C\CC1CC1	14
CC(=O)NC/N=C/CC1CC1	0